# Enthalpies of homolysis of C#Cc1cc(S)n[nH]1, computed (isolated molecules, 298.15 K, some bonds left out, ±0.5 kcal/mol)

bond	radicals formed	enthalpy of homolysis (kcal/mol)
S-H	C#Cc1cc([S])n[nH]1 + [H]	81.1
C-S	C#Cc1c[c]n[nH]1 + [SH]	92.1
N-H	C#CC1=CC(S)=N[N]1 + [H]	97.2
C-H	C#Cc1[c]c(S)n[nH]1 + [H]	121.9
C-C	[C]#C + Sc1c[c][nH]n1	146.0